Computed effects of one substituent (gas phase, 298.15 K, from a machine-learned potential, ±0.6 kcal/mol)

Bond dissociation enthalpy:

{"substituent": "carboxy", "molecule": "COc1cccc2ccc(C(=O)O)cc12", "product": "COc1cccc2c[c]c(C(=O)O)cc12 + [H]", "bond_dissociation_enthalpy_kcal_per_mol": 114.2}
{"substituent": "amino", "molecule": "COc1cccc2ccc(N)cc12", "product": "COc1cccc2c[c]c(N)cc12 + [H]", "bond_dissociation_enthalpy_kcal_per_mol": 113.1}
{"substituent": "phenyl", "molecule": "COc1cccc2ccc(-c3ccccc3)cc12", "product": "COc1cccc2c[c]c(-c3ccccc3)cc12 + [H]", "bond_dissociation_enthalpy_kcal_per_mol": 112.4}
{"substituent": "ethynyl", "molecule": "C#Cc1ccc2cccc(OC)c2c1", "product": "C#Cc1[c]cc2cccc(OC)c2c1 + [H]", "bond_dissociation_enthalpy_kcal_per_mol": 114.0}
{"substituent": "vinyl", "molecule": "C=Cc1ccc2cccc(OC)c2c1", "product": "C=Cc1[c]cc2cccc(OC)c2c1 + [H]", "bond_dissociation_enthalpy_kcal_per_mol": 112.1}

Deprotonation enthalpy:

{"substituent": "allyl", "molecule": "C=CCCC(C(=O)O)c1ccc([N+](=O)[O-])cc1", "product": "C=CCC[C-](C(=O)O)c1ccc([N+](=O)[O-])cc1", "deprotonation_enthalpy_kcal_per_mol": 335.0}
{"substituent": "H", "molecule": "CC(C(=O)O)c1ccc([N+](=O)[O-])cc1", "product": "C[C-](C(=O)O)c1ccc([N+](=O)[O-])cc1", "deprotonation_enthalpy_kcal_per_mol": 335.1}
{"substituent": "carboxymethyl", "molecule": "O=C(O)CCC(C(=O)O)c1ccc([N+](=O)[O-])cc1", "product": "O=C(O)CC[C-](C(=O)O)c1ccc([N+](=O)[O-])cc1", "deprotonation_enthalpy_kcal_per_mol": 332.1}
{"substituent": "ethynyl", "molecule": "C#CCC(C(=O)O)c1ccc([N+](=O)[O-])cc1", "product": "C#CC[C-](C(=O)O)c1ccc([N+](=O)[O-])cc1", "deprotonation_enthalpy_kcal_per_mol": 332.6}
{"substituent": "cyclopropyl", "molecule": "O=C(O)C(CC1CC1)c1ccc([N+](=O)[O-])cc1", "product": "O=C(O)[C-](CC1CC1)c1ccc([N+](=O)[O-])cc1", "deprotonation_enthalpy_kcal_per_mol": 334.7}

Proton affinity:

{"substituent": "methyl", "molecule": "Cc1ccc(C=O)nn1", "product": "Cc1ccc(C=O)[nH+]n1", "proton_affinity_kcal_per_mol": 216.1}
{"substituent": "vinyl", "molecule": "C=Cc1ccc(C=O)nn1", "product": "C=Cc1ccc(C=O)[nH+]n1", "proton_affinity_kcal_per_mol": 216.3}
{"substituent": "cyclopropyl", "molecule": "O=Cc1ccc(C2CC2)nn1", "product": "O=Cc1ccc(C2CC2)n[nH+]1", "proton_affinity_kcal_per_mol": 217.6}
{"substituent": "tert-butyl", "molecule": "CC(C)(C)c1ccc(C=O)nn1", "product": "CC(C)(C)c1ccc(C=O)[nH+]n1", "proton_affinity_kcal_per_mol": 218.6}
{"substituent": "methylsulfonyl", "molecule": "CS(=O)(=O)c1ccc(C=O)nn1", "product": "CS(=O)(=O)c1ccc(C=O)[nH+]n1", "proton_affinity_kcal_per_mol": 204.6}